**Bond strengths of COCC(=N)OCc1ccc([N+](=O)[O-])cc1, computed (isolated molecules, 298.15 K, some bonds left out, machine-learned potential, ±0.6 kcal/mol)**

bond,radicals formed,bond dissociation enthalpy (kcal/mol)
C-O,[CH3] + N=C(C[O])OCc1ccc([N+](=O)[O-])cc1,84.3
C-O,C[O] + [CH2]C(=N)OCc1ccc([N+](=O)[O-])cc1,79.5
C-C,[CH2]OC + N=[C]OCc1ccc([N+](=O)[O-])cc1,91.5
C-O,COC[C]=N + [O]Cc1ccc([N+](=O)[O-])cc1,100.0
C-O,COCC(=N)[O] + [CH2]c1ccc([N+](=O)[O-])cc1,69.3
C-C,[CH2]OC(=N)COC + O=[N+]([O-])c1cc[c]cc1,102.5
C-H,[CH2]OCC(=N)OCc1ccc([N+](=O)[O-])cc1 + [H],97.2
C-H,CO[CH]C(=N)OCc1ccc([N+](=O)[O-])cc1 + [H],88.0
N-H,COCC(=[N])OCc1ccc([N+](=O)[O-])cc1 + [H],100.7
C-H,COCC(=N)O[CH]c1ccc([N+](=O)[O-])cc1 + [H],87.1
C-H,COCC(=N)OCc1[c]cc([N+](=O)[O-])cc1 + [H],113.5
C-H,COCC(=N)OCc1c[c]c([N+](=O)[O-])cc1 + [H],115.5